## Acidities, computed (isolated molecules, 298.15 K, ±0.5 kcal/mol)

### O=C(C=CCCl)CBr

{"ion_formed": "O=C(C=CCCl)[CH-]Br", "atom": "C", "deprotonation_enthalpy_kcal_per_mol": 347.9}

### CCC1C(=O)NC1CCO

{"ion_formed": "CCC1C(=O)[N-]C1CCO", "atom": "N", "deprotonation_enthalpy_kcal_per_mol": 351.2}
{"ion_formed": "CC[C-]1C(=O)NC1CCO", "atom": "C", "deprotonation_enthalpy_kcal_per_mol": 365.6}

### CC(=O)NCOC(=O)CC=O

{"ion_formed": "CC(=O)NCOC(=O)[CH-]C=O", "atom": "C", "deprotonation_enthalpy_kcal_per_mol": 330.8}
{"ion_formed": "CC(=O)[N-]COC(=O)CC=O", "atom": "N", "deprotonation_enthalpy_kcal_per_mol": 349.0}
{"ion_formed": "[CH2-]C(=O)NCOC(=O)CC=O", "atom": "C", "deprotonation_enthalpy_kcal_per_mol": 363.9}

### CN(c1cnns1)c1scc(F)c1B(O)O

{"ion_formed": "CN(c1cnns1)c1scc(F)c1B([O-])O", "atom": "O", "deprotonation_enthalpy_kcal_per_mol": 343.4}

### CC(=O)NC(F)CC(F)(F)F

{"ion_formed": "CC(=O)[N-]C(F)CC(F)(F)F", "atom": "N", "deprotonation_enthalpy_kcal_per_mol": 342.6}
{"ion_formed": "[CH2-]C(=O)NC(F)CC(F)(F)F", "atom": "C", "deprotonation_enthalpy_kcal_per_mol": 365.0}